One bond to hydrogen stretched or pressed: calculated positions (Å) and forces (eV/Å, ±0.009); atoms in the order of the SMILES, hydrogens last

molecule                       bond    relaxed length (Å)  length (Å)  force on H, away from its neighbour (eV/Å)  energy above the relaxed shape (eV)
CC(C)C[C@@H](Cl)[S@@](C)=O     C5–H19  1.090               1.307       -3.885                                      0.520
CCCP(=O)(OC)OC                 C3–H16  1.094               1.007       3.630                                       0.145
O=C(Cc1ccncc1)SCCCO            C3–H15  1.089               0.958       6.409                                       0.368
OC/C=C/OC[SiH3]                C2–H10  1.095               0.963       6.202                                       0.357
OCC(CO)CBr                     C4–H13  1.093               1.421       -4.229                                      0.950
Cc1ccc([C@@H](CCCO)C(=O)O)cc1  C6–H21  1.090               1.199       -2.637                                      0.160
C=C(COC)CO/C=C/OC(F)(F)F       C5–H20  1.094               1.421       -4.246                                      0.951

**CC(C)C[C@@H](Cl)[S@@](C)=O**

atom x y z Fx Fy Fz
C1 2.076 0.930 -0.277 0.014 0.023 -0.009
C2 0.800 0.907 -1.108 0.002 0.029 -0.026
C3 1.124 0.752 -2.590 -0.029 0.011 0.011
C4 -0.143 -0.217 -0.684 0.203 -0.010 0.152
C5 -0.544 -0.209 0.779 2.649 -0.262 2.144
Cl6 -1.377 1.303 1.207 0.091 -0.085 0.004
S7 -1.586 -1.684 1.066 0.139 -0.016 0.122
C8 -1.996 -1.375 2.782 0.002 -0.006 0.015
O9 -2.830 -1.525 0.287 -0.002 0.040 -0.009
H10 2.588 -0.034 -0.330 0.000 -0.005 0.002
H11 2.761 1.692 -0.648 -0.009 -0.006 -0.009
H12 1.876 1.153 0.771 0.012 0.005 -0.007
H13 0.276 1.855 -0.967 0.012 -0.008 0.000
H14 1.654 -0.184 -2.772 0.010 -0.009 0.000
H15 0.216 0.747 -3.193 0.008 -0.002 0.003
H16 1.756 1.569 -2.936 0.000 -0.001 0.001
H17 -1.056 -0.190 -1.281 -0.043 0.013 0.024
H18 0.341 -1.181 -0.878 -0.004 0.005 0.003
H19 0.480 -0.335 1.582 -3.040 0.285 -2.404
H20 -1.081 -1.315 3.370 -0.012 -0.001 -0.016
H21 -2.569 -0.454 2.847 0.000 -0.004 -0.002
H22 -2.594 -2.223 3.104 -0.006 0.002 0.000

**CCCP(=O)(OC)OC**

atom x y z Fx Fy Fz
C1 2.519 0.058 -2.247 -0.017 -0.040 -0.007
C2 1.729 -0.416 -1.036 0.040 0.022 0.072
C3 0.419 0.356 -0.884 1.907 0.429 2.793
P4 -0.566 -0.197 0.498 0.091 0.049 0.068
O5 -0.873 -1.628 0.530 -0.015 -0.020 -0.013
O6 -1.860 0.729 0.517 -0.011 -0.007 -0.001
C7 -3.065 0.242 -0.084 -0.025 -0.001 0.034
O8 0.257 0.370 1.721 -0.007 -0.018 0.012
C9 -0.144 -0.020 3.041 0.013 0.026 -0.002
H10 3.439 -0.513 -2.364 0.002 0.001 0.002
H11 2.786 1.110 -2.151 0.000 0.027 -0.001
H12 1.936 -0.056 -3.161 0.006 0.000 -0.002
H13 1.505 -1.480 -1.121 0.002 0.009 -0.004
H14 2.325 -0.289 -0.132 0.012 -0.025 -0.004
H15 0.602 1.426 -0.765 0.034 -0.009 0.064
H16 -0.150 0.239 -1.706 -2.031 -0.431 -2.978
H17 -2.990 0.280 -1.169 0.004 0.005 -0.027
H18 -3.862 0.901 0.246 0.004 -0.009 -0.007
H19 -3.259 -0.780 0.232 0.007 0.009 -0.003
H20 -0.234 -1.102 3.100 -0.003 -0.018 0.003
H21 0.630 0.331 3.714 -0.006 -0.003 -0.005
H22 -1.093 0.447 3.293 -0.005 0.000 0.005

**O=C(Cc1ccncc1)SCCCO**

atom x y z Fx Fy Fz
O1 1.632 -1.244 -0.497 0.029 -0.025 0.046
C2 1.370 -0.126 -0.885 -0.063 -0.086 -0.017
C3 0.589 0.124 -2.160 -1.459 -5.400 2.389
C4 -0.885 0.088 -1.846 -0.090 -0.145 0.064
C5 -1.492 -1.081 -1.389 0.002 0.044 -0.012
C6 -2.846 -1.057 -1.083 -0.010 -0.010 0.004
N7 -3.619 0.027 -1.200 0.006 0.013 0.001
C8 -3.028 1.140 -1.637 -0.016 -0.023 -0.001
C9 -1.679 1.222 -1.966 0.076 0.027 -0.015
S10 1.773 1.352 -0.023 -0.001 0.010 -0.009
C11 2.493 0.692 1.499 0.003 -0.006 0.013
C12 1.484 0.523 2.629 0.000 -0.022 0.002
C13 0.440 -0.552 2.371 0.013 0.006 0.020
O14 1.013 -1.838 2.237 -0.013 0.017 0.022
H15 0.826 0.973 -2.536 1.562 5.688 -2.507
H16 0.854 -0.667 -2.860 -0.027 -0.080 0.047
H17 -0.920 -1.989 -1.264 0.006 -0.001 0.001
H18 -3.336 -1.952 -0.724 -0.002 -0.002 -0.002
H19 -3.662 2.012 -1.728 -0.001 0.005 -0.001
H20 -1.260 2.159 -2.308 -0.015 -0.012 0.007
H21 3.272 1.400 1.774 -0.003 -0.004 -0.003
H22 2.967 -0.254 1.242 0.002 0.000 -0.003
H23 2.038 0.255 3.531 -0.008 0.004 -0.015
H24 0.981 1.474 2.819 -0.001 0.007 0.000
H25 -0.160 -0.297 1.491 0.001 -0.006 0.005
H26 -0.237 -0.600 3.223 0.003 0.003 -0.014
H27 1.359 -1.902 1.341 0.008 -0.005 -0.025

**OC/C=C/OC[SiH3]**

atom x y z Fx Fy Fz
O1 0.483 1.402 3.303 -0.127 0.036 0.114
C2 1.370 0.961 2.281 -3.084 -4.578 1.992
C3 0.653 0.286 1.160 -0.075 -0.162 0.051
C4 0.681 0.798 -0.073 0.010 0.023 0.009
O5 0.082 0.322 -1.189 0.001 0.016 0.001
C6 -0.694 -0.864 -1.030 -0.003 -0.018 -0.009
Si7 -1.400 -1.311 -2.717 0.010 0.016 0.001
H8 -0.203 1.923 2.880 0.012 -0.005 0.009
H9 2.052 0.274 2.779 -0.053 -0.105 0.031
H10 1.891 1.696 1.940 3.315 4.774 -2.164
H11 0.098 -0.613 1.394 -0.001 0.012 -0.030
H12 1.234 1.701 -0.298 0.005 0.004 -0.011
H13 -0.066 -1.674 -0.643 -0.001 -0.001 0.001
H14 -1.493 -0.697 -0.301 0.003 0.005 0.000
H15 -2.226 -0.200 -3.221 -0.004 -0.006 0.002
H16 -0.302 -1.586 -3.660 0.000 0.000 -0.001
H17 -2.232 -2.518 -2.557 -0.006 -0.009 0.003

**OCC(CO)CBr**

atom x y z Fx Fy Fz
O1 1.263 -0.072 -1.659 0.010 0.004 0.025
C2 -0.042 -0.556 -1.409 0.002 -0.021 -0.060
C3 -0.462 -0.447 0.058 -0.264 0.138 -0.250
C4 -0.776 0.985 0.450 -2.175 1.339 -2.026
O5 0.392 1.779 0.221 -0.505 -0.244 -0.003
C6 0.606 -1.072 0.937 0.068 0.056 0.058
Br7 -0.009 -1.295 2.774 -0.003 0.007 0.006
H8 1.307 0.811 -1.280 -0.002 -0.006 -0.033
H9 -0.037 -1.604 -1.708 0.015 -0.010 0.001
H10 -0.780 -0.036 -2.030 0.002 -0.003 0.044
H11 -1.389 -1.015 0.173 0.001 0.009 0.002
H12 -1.066 1.032 1.501 -0.248 0.179 -0.180
H13 -1.853 1.461 -0.346 3.157 -1.461 2.406
H14 0.233 2.665 0.547 -0.022 0.011 0.023
H15 0.868 -2.068 0.595 -0.025 0.026 -0.011
H16 1.497 -0.459 0.994 -0.010 -0.023 -0.002

**Cc1ccc([C@@H](CCCO)C(=O)O)cc1**

atom x y z Fx Fy Fz
C1 4.263 2.387 -0.387 -0.023 -0.021 -0.001
C2 2.977 1.607 -0.375 0.033 0.015 0.007
C3 2.919 0.330 0.179 -0.022 0.012 -0.002
C4 1.723 -0.379 0.217 0.031 0.029 -0.019
C5 0.553 0.173 -0.297 0.035 -0.095 0.048
C6 -0.754 -0.589 -0.211 0.478 -2.152 0.717
C7 -1.716 0.068 0.780 0.023 -0.126 0.049
C8 -3.050 -0.658 0.934 0.005 0.014 -0.009
C9 -2.915 -2.120 1.302 0.020 0.002 0.015
O10 -2.109 -2.209 2.472 -0.016 -0.018 -0.021
C11 -1.366 -0.670 -1.589 0.010 -0.147 -0.017
O12 -2.087 0.158 -2.085 0.026 -0.003 0.041
O13 -0.995 -1.789 -2.246 -0.013 0.034 -0.004
C14 0.606 1.450 -0.857 -0.037 -0.031 0.002
C15 1.803 2.153 -0.895 0.020 0.000 0.004
H16 4.315 3.044 -1.253 -0.003 0.006 -0.008
H17 4.346 3.009 0.505 0.000 0.002 0.003
H18 5.124 1.723 -0.409 0.001 -0.001 0.002
H19 3.818 -0.117 0.582 0.008 -0.006 0.003
H20 1.699 -1.371 0.648 -0.007 -0.008 0.005
H21 -0.503 -1.707 0.143 -0.547 2.457 -0.786
H22 -1.902 1.093 0.457 0.007 0.009 -0.021
H23 -1.209 0.112 1.743 -0.007 0.006 -0.013
H24 -3.623 -0.588 0.008 0.000 0.002 0.004
H25 -3.631 -0.155 1.709 0.004 -0.004 -0.004
H26 -2.456 -2.682 0.482 -0.007 0.004 0.004
H27 -3.905 -2.545 1.481 -0.015 -0.003 0.011
H28 -2.056 -3.130 2.734 0.000 0.012 0.003
H29 -1.389 -1.728 -3.126 0.004 0.005 -0.003
H30 -0.290 1.889 -1.274 -0.004 0.007 -0.005
H31 1.827 3.140 -1.338 -0.003 0.000 -0.003

**C=C(COC)CO/C=C/OC(F)(F)F**

atom x y z Fx Fy Fz
C1 -0.414 0.892 -2.070 -0.016 -0.017 -0.014
C2 0.596 1.118 -1.233 -0.006 0.031 0.020
C3 0.616 2.282 -0.283 0.036 -0.015 -0.127
O4 0.385 1.852 1.051 -0.682 0.113 0.094
C5 -0.989 1.632 1.307 -1.244 2.956 -0.416
C6 1.798 0.216 -1.137 -0.002 -0.020 -0.012
O7 1.577 -1.088 -1.649 -0.002 -0.018 -0.005
C8 0.896 -1.934 -0.846 -0.006 0.007 0.027
C9 0.440 -1.682 0.380 -0.003 -0.010 -0.014
O10 -0.130 -2.759 1.070 0.006 0.003 0.007
C11 -1.323 -2.502 1.631 0.006 -0.037 -0.006
F12 -1.256 -1.518 2.536 -0.001 0.017 0.014
F13 -1.735 -3.598 2.238 0.005 0.023 -0.004
F14 -2.244 -2.138 0.738 -0.011 0.009 -0.013
H15 -0.427 0.023 -2.714 0.004 0.024 0.009
H16 -1.253 1.572 -2.118 0.005 -0.004 0.006
H17 -0.129 3.027 -0.578 -0.006 -0.017 0.059
H18 1.597 2.759 -0.275 0.017 -0.009 0.016
H19 -1.409 0.875 0.640 -0.148 0.316 -0.110
H20 -1.723 2.839 1.154 2.133 -3.645 0.448
H21 -1.071 1.286 2.333 -0.108 0.287 0.020
H22 2.143 0.158 -0.101 0.009 0.003 0.004
H23 2.611 0.625 -1.737 0.003 0.007 0.005
H24 0.762 -2.907 -1.292 0.007 0.009 -0.003
H25 0.510 -0.753 0.923 0.001 -0.012 -0.005